Bond dissociation enthalpy by substituent (calculated, isolated molecules, 298.15 K, ±0.5 kcal/mol):

substituent      molecule                  product                            bond dissociation enthalpy (kcal/mol)
chloromethyl     [N-]=[N+]=CC(=O)CCCl      [N-]=[N+]=CC(=O)[CH]CCl + [H]      93.5
H                CC(=O)C=[N+]=[N-]         [CH2]C(=O)C=[N+]=[N-] + [H]        96.0
ethyl            CCCC(=O)C=[N+]=[N-]       CC[CH]C(=O)C=[N+]=[N-] + [H]       93.1
2-thienyl        [N-]=[N+]=CC(=O)Cc1cccs1  [N-]=[N+]=CC(=O)[CH]c1cccs1 + [H]  80.4
methoxycarbonyl  COC(=O)CC(=O)C=[N+]=[N-]  COC(=O)[CH]C(=O)C=[N+]=[N-] + [H]  96.3
carbamoyl        [N-]=[N+]=CC(=O)CC(N)=O   [N-]=[N+]=CC(=O)[CH]C(N)=O + [H]   91.5
carboxy          [N-]=[N+]=CC(=O)CC(=O)O   [N-]=[N+]=CC(=O)[CH]C(=O)O + [H]   92.0
2-furyl          [N-]=[N+]=CC(=O)Cc1ccco1  [N-]=[N+]=CC(=O)[CH]c1ccco1 + [H]  81.8
cyclopropyl      [N-]=[N+]=CC(=O)CC1CC1    [N-]=[N+]=CC(=O)[CH]C1CC1 + [H]    88.7
vinyl            C=CCC(=O)C=[N+]=[N-]      C=C[CH]C(=O)C=[N+]=[N-] + [H]      81.4
methoxymethyl    COCCC(=O)C=[N+]=[N-]      COC[CH]C(=O)C=[N+]=[N-] + [H]      96.8
aminomethyl      [N-]=[N+]=CC(=O)CCN       [N-]=[N+]=CC(=O)[CH]CN + [H]       94.3